Electron affinities of radicals, computed (gas phase, 298.15 K, machine-learned potential, ±2 kJ/mol)

radical,anion,electron affinity (kJ/mol)
[CH2]C(=O)C(=O)CCCO,[CH2-]C(=O)C(=O)CCCO,249
CC(=O)C(=O)[CH]CCO,CC(=O)C(=O)[CH-]CCO,261